## Geometry and vibrations (computed, gas phase, Å, at the energy minimum)

### CC(=O)[C@@H]1CO[C@H]2[C@@H]1CCCC[C@@H]2C, C12H20O2

Vibrational wavenumbers, cm⁻¹: 36, 70, 96, 107, 142, 182, 210, 219, 254, 287, 306, 320, 336, 350, 402, 427, 448, 488, 512, 525, 601, 708, 714, 782, 809, 833, 843, 854, 922, 941, 965, 975, 994, 1006, 1012, 1028, 1045, 1053, 1094, 1097, 1103, 1127, 1135, 1170, 1188, 1207, 1222, 1238, 1262, 1270, 1279, 1302, 1312, 1329, 1337, 1346, 1353, 1377, 1384, 1391, 1396, 1398, 1406, 1408, 1411, 1427, 1462, 1480, 1488, 1489, 1497, 1501, 1502, 1513, 1524, 1755, 2955, 2996, 3005, 3014, 3017, 3023, 3031, 3033, 3041, 3056, 3061, 3065, 3071, 3078, 3099, 3103, 3110, 3127, 3142, 3165
Zero-point energy: 803 kJ/mol
Entropy at 298.15 K (vibrations below 60 cm^-1 counted as 60): 479.5 J/(mol K)
Rotational constants (GHz): 0.987, 0.583, 0.448

34
CC(=O)[C@@H]1CO[C@H]2[C@@H]1CCCC[C@@H]2C
O 1.0008 0.3947 1.6847
C -0.7472 -1.1342 1.7900
C 2.3316 1.7911 -0.3217
C 1.1399 0.8984 -0.6559
C -0.1982 -1.1607 0.3337
H -2.1010 -1.5790 -0.5015
C 1.0277 -0.2020 0.3869
H 0.1833 -2.1698 0.1634
C 1.2985 0.3193 -2.0665
C -1.9085 1.2012 1.9938
H -1.6601 0.1001 -0.6655
H 3.2589 1.2168 -0.3798
C 0.0031 -0.0456 -2.7808
H -0.6334 0.8436 -2.8245
H 2.2515 2.2024 0.6809
H 1.1684 -1.3692 2.7560
H -1.3918 1.5878 1.1170
H 0.1936 -0.0814 3.4907
C -2.0104 -0.3018 1.9305
H 1.9403 -0.8114 0.3179
C 0.4443 -0.5715 2.5521
H -2.9082 1.6186 2.0615
H -1.3170 1.5092 2.8553
H 1.8212 1.0604 -2.6749
C -1.2639 -0.9167 -0.7310
H 0.2306 1.5070 -0.6210
H -0.1938 -2.1021 -2.1711
O -3.0890 -0.8564 1.9818
H 1.9597 -0.5536 -2.0224
H 0.2376 -0.3066 -3.8150
H -1.0160 -2.1385 2.1124
H 2.4017 2.6119 -1.0347
C -0.7912 -1.1849 -2.1572
H -1.6632 -1.3771 -2.7848

### N#C[C@@H]1C[C@@H](N)[C@@]23NCNC[C@]2(B(O)O)SCO[C@H]3C1, C11H19BN4O3S

Vibrational wavenumbers, cm⁻¹: 58, 73, 99, 122, 150, 156, 174, 193, 212, 214, 226, 278, 293, 296, 320, 334, 348, 366, 382, 389, 404, 414, 447, 480, 494, 502, 519, 534, 562, 578, 588, 632, 654, 687, 737, 745, 761, 779, 846, 846, 872, 890, 911, 926, 946, 960, 978, 980, 1016, 1027, 1035, 1044, 1057, 1060, 1074, 1101, 1111, 1113, 1142, 1150, 1153, 1176, 1181, 1220, 1232, 1261, 1274, 1298, 1305, 1309, 1319, 1334, 1354, 1359, 1368, 1382, 1388, 1392, 1397, 1410, 1420, 1441, 1444, 1473, 1487, 1491, 1494, 1501, 1503, 1518, 1650, 2290, 3006, 3025, 3030, 3043, 3050, 3057, 3059, 3072, 3109, 3115, 3116, 3126, 3129, 3334, 3488, 3491, 3526, 3583, 3841
Zero-point energy: 857 kJ/mol
Entropy at 298.15 K (vibrations below 60 cm^-1 counted as 60): 548.1 J/(mol K)
Rotational constants (GHz): 0.532, 0.258, 0.249

39
N#C[C@@H]1C[C@@H](N)[C@@]23NCNC[C@]2(B(O)O)SCO[C@H]3C1
C 0.2271 0.7391 4.1718
B 0.8767 0.6251 -2.5367
C -0.7433 -0.4960 2.2754
H -1.6182 0.1523 2.2722
H -0.9832 -1.2326 -3.2243
C -2.4610 0.5655 -0.8623
O 0.1710 1.0918 -3.6123
H 2.4962 0.7145 -1.4897
C -0.1183 0.1405 -0.1280
N -2.2489 0.0654 -2.2000
C -1.1827 -0.9216 -2.2014
H 1.5911 2.0444 2.2431
C 0.7371 1.4699 1.8794
H 0.7112 1.6846 -4.1410
O 0.5644 -1.9605 0.9676
H 1.3185 -3.5887 0.0282
H -1.5508 -1.8032 -1.6708
H -2.8999 -0.2360 -0.2662
C 1.0288 1.0177 0.4453
N -1.2719 1.0582 -0.1700
H 1.3293 -0.3808 2.8245
H -0.1310 2.1276 1.8891
H -0.3616 -3.1848 -0.3955
S 1.2938 -1.8794 -1.5907
H -0.9777 1.9200 -0.6171
H 1.0465 1.9252 -0.1680
H -0.9490 -1.3575 2.9091
C 0.4620 0.2826 2.8012
N 2.3546 0.4074 0.2935
H 2.3469 -0.5603 0.5887
H 3.0250 0.9072 0.8652
O 2.1404 1.0507 -2.3446
N 0.0252 1.1154 5.2467
H -3.1801 1.3815 -0.8903
H -1.3769 -1.5040 0.5096
H -1.9896 0.8238 -2.8188
C 0.6273 -2.7754 -0.1773
C 0.1500 -0.4389 -1.5721
C -0.4793 -0.9908 0.8664

### N#C[C@@H]1C[C@@H](N)[C@]23NCNC[C@@]2(B(O)O)SCO[C@@H]3C1, C11H19BN4O3S

Vibrational wavenumbers, cm⁻¹: 47, 53, 80, 126, 142, 149, 172, 181, 200, 219, 242, 257, 272, 281, 309, 310, 339, 358, 379, 384, 399, 419, 457, 462, 490, 508, 523, 533, 569, 585, 611, 620, 652, 656, 669, 676, 724, 760, 792, 825, 865, 873, 906, 912, 935, 958, 963, 968, 993, 1008, 1016, 1028, 1046, 1055, 1062, 1066, 1095, 1113, 1133, 1140, 1148, 1169, 1181, 1184, 1208, 1256, 1280, 1290, 1299, 1300, 1316, 1346, 1353, 1361, 1363, 1375, 1382, 1388, 1399, 1403, 1414, 1420, 1423, 1483, 1492, 1496, 1499, 1503, 1515, 1517, 1619, 2289, 3005, 3038, 3041, 3044, 3051, 3060, 3074, 3091, 3097, 3108, 3114, 3128, 3163, 3506, 3515, 3524, 3601, 3766, 3838
Zero-point energy: 855 kJ/mol
Entropy at 298.15 K (vibrations below 60 cm^-1 counted as 60): 556.1 J/(mol K)
Rotational constants (GHz): 0.460, 0.298, 0.275

39
N#C[C@@H]1C[C@@H](N)[C@]23NCNC[C@@]2(B(O)O)SCO[C@@H]3C1
N -0.6880 2.3129 2.2538
C -0.7577 2.7863 0.8860
H -2.1376 1.5568 0.0256
H -1.2226 0.2591 -2.0334
H -0.0612 -2.2103 -0.6491
H -0.5931 -2.5056 2.1606
C 0.1218 1.1158 2.3253
H -3.5731 -1.6375 0.5840
C -0.3715 0.5723 -0.1295
C 1.7464 -2.3249 -2.6480
O -2.4358 -0.6401 -0.7423
C -2.5221 -1.4196 0.4121
H 0.2346 3.1552 0.6156
H 2.6994 0.0599 -1.7598
C 1.0243 0.9087 -0.7474
H -1.4495 3.6245 0.8353
C -0.3145 -1.5937 -1.5138
H 1.1602 1.3872 2.1342
C 1.8091 -0.3073 -1.2462
O 2.0809 -0.9143 1.7847
H -1.6234 2.1109 2.5855
H 1.6832 2.2352 -2.1586
H 2.1567 -0.9202 -0.4215
H 1.6300 1.3862 0.0302
N -1.1655 1.8067 -0.1096
C 0.9788 -1.1599 -2.2051
H -0.9275 -2.1986 -2.1819
N 2.3556 -3.2536 -2.9713
B 0.7528 -1.2112 1.6934
C -1.0968 -0.3449 -1.1358
S -1.9513 -0.5347 1.8863
C -0.2645 -0.0287 1.3298
O 0.3628 -2.4654 2.0452
N 0.8179 1.7772 -1.9077
H 0.0829 0.7246 3.3439
H -1.9769 -2.3584 0.2978
H 0.1196 2.4773 -1.6957
H 2.5849 -1.6639 2.1123
H 0.7310 -0.5641 -3.0847

### N#C[C@@H]1C[C@@H](N)[C@]23NCNC[C@]2(B(O)O)SCO[C@H]3C1, C11H19BN4O3S

Vibrational wavenumbers, cm⁻¹: 58, 81, 100, 106, 116, 161, 172, 198, 206, 225, 253, 271, 290, 302, 302, 309, 338, 350, 372, 378, 395, 414, 425, 448, 478, 516, 529, 548, 559, 579, 602, 623, 646, 663, 701, 726, 736, 787, 789, 817, 864, 872, 902, 906, 930, 946, 953, 975, 991, 1001, 1028, 1038, 1058, 1062, 1095, 1110, 1119, 1135, 1142, 1146, 1163, 1174, 1186, 1190, 1202, 1249, 1260, 1262, 1272, 1276, 1282, 1338, 1339, 1349, 1356, 1361, 1368, 1380, 1400, 1409, 1428, 1445, 1471, 1476, 1482, 1498, 1504, 1512, 1537, 1574, 1648, 2286, 2939, 3025, 3047, 3050, 3053, 3065, 3067, 3069, 3076, 3114, 3119, 3122, 3134, 3464, 3511, 3572, 3577, 3645, 3850
Zero-point energy: 855 kJ/mol
Entropy at 298.15 K (vibrations below 60 cm^-1 counted as 60): 551.9 J/(mol K)
Rotational constants (GHz): 0.522, 0.304, 0.257

39
N#C[C@@H]1C[C@@H](N)[C@]23NCNC[C@]2(B(O)O)SCO[C@H]3C1
C 0.6575 -0.7452 2.3035
N -0.2395 -0.9579 1.1495
N -3.3154 0.9153 -3.2103
H -1.4425 -2.2294 -0.6927
H 1.2488 0.4152 -3.4093
H -1.5728 -1.8605 -2.4148
N 0.8638 0.6745 2.5280
H -1.1868 1.7532 -0.6712
S 1.8055 1.4732 -1.3453
H 4.3364 -0.8729 0.9780
C 1.3932 0.5604 0.1784
H 1.3648 0.8069 3.3934
H 1.8621 -1.8835 -0.8985
C 1.5110 1.4323 1.4282
C -0.3505 -0.4668 -1.3463
H 0.1712 -1.1469 3.1924
C -2.7738 -0.5846 -1.1239
H -2.2446 2.2836 1.5336
H -0.9638 1.4819 2.1945
B 2.5649 -0.5559 0.3006
C 1.6513 0.0268 -2.4724
H -3.4123 1.0000 0.1846
N -1.2976 1.9704 1.3709
O 3.6604 -0.1938 1.0341
H 2.6206 -0.4338 -2.6399
H 2.5563 1.6425 1.6427
O 0.8083 -1.0047 -1.9693
H -2.6136 -0.3471 1.0014
C -0.0827 0.0627 0.0902
C -3.0887 0.2487 -2.2923
H -0.0231 -1.8730 0.7729
H -0.6224 0.4074 -1.9417
O 2.5881 -1.7925 -0.2635
C -1.2662 1.1011 0.2027
C -1.5190 -1.4220 -1.4198
H 1.5950 -1.3068 2.1772
H 0.9672 2.3659 1.2968
H -3.6299 -1.2411 -0.9656
C -2.5811 0.2963 0.1231